Calculated conformers (gas phase, atoms numbered as in the SMILES, hydrogens last, from a machine-learned potential, ±0.1 kcal/mol):

COC(=O)OC[Si](C)(C)C

conformer: shape | ΔE (kcal/mol)
1: C1-O2-C3-O4 0°; O2-C3-O5-C6 180°; C3-O5-C6-Si7 -179°; O5-C6-Si7-C8 180° | 0.00
2: C1-O2-C3-O4 0°; O2-C3-O5-C6 -178°; C3-O5-C6-Si7 94°; O5-C6-Si7-C8 -179° | 0.28
3: C1-O2-C3-O4 0°; O2-C3-O5-C6 0°; C3-O5-C6-Si7 180°; O5-C6-Si7-C8 -180° | 3.05
4: C1-O2-C3-O4 -180°; O2-C3-O5-C6 180°; C3-O5-C6-Si7 180°; O5-C6-Si7-C8 -60° | 3.21
5: C1-O2-C3-O4 2°; O2-C3-O5-C6 7°; C3-O5-C6-Si7 89°; O5-C6-Si7-C8 -178° | 3.68

COC(=O)OCc1ccc(C)cc1

1: C1-O2-C3-O4 0°; O2-C3-O5-C6 -176°; C3-O5-C6-C7 84°; O5-C6-C7-C8 83° | 0.00
2: C1-O2-C3-O4 0°; O2-C3-O5-C6 -177°; C3-O5-C6-C7 83°; O5-C6-C7-C8 80° | 0.00
3: C1-O2-C3-O4 0°; O2-C3-O5-C6 -180°; C3-O5-C6-C7 -180°; O5-C6-C7-C8 90° | 0.81
4: C1-O2-C3-O4 0°; O2-C3-O5-C6 180°; C3-O5-C6-C7 -179°; O5-C6-C7-C8 66° | 0.86
5: C1-O2-C3-O4 -179°; O2-C3-O5-C6 -176°; C3-O5-C6-C7 87°; O5-C6-C7-C8 -92° | 2.93

COC(=O)OCc1ccc(Cl)cc1

1: C1-O2-C3-O4 0°; O2-C3-O5-C6 -177°; C3-O5-C6-C7 83°; O5-C6-C7-C8 80° | 0.00
2: C1-O2-C3-O4 0°; O2-C3-O5-C6 180°; C3-O5-C6-C7 -180°; O5-C6-C7-C8 -91° | 1.01
3: C1-O2-C3-O4 1°; O2-C3-O5-C6 -179°; C3-O5-C6-C7 180°; O5-C6-C7-C8 132° | 1.01
4: C1-O2-C3-O4 179°; O2-C3-O5-C6 177°; C3-O5-C6-C7 -86°; O5-C6-C7-C8 92° | 3.05

COC(=O)OCc1ccc(OC)cc1

1: C1-O2-C3-O4 0°; O2-C3-O5-C6 -177°; C3-O5-C6-C7 83°; O5-C6-C7-C8 -99°; C9-C10-O11-C12 -1° | 0.00
2: C1-O2-C3-O4 0°; O2-C3-O5-C6 176°; C3-O5-C6-C7 -83°; O5-C6-C7-C8 98°; C9-C10-O11-C12 -179° | 0.10
3: C1-O2-C3-O4 0°; O2-C3-O5-C6 -179°; C3-O5-C6-C7 178°; O5-C6-C7-C8 -79°; C9-C10-O11-C12 179° | 0.93
4: C1-O2-C3-O4 0°; O2-C3-O5-C6 179°; C3-O5-C6-C7 180°; O5-C6-C7-C8 -106°; C9-C10-O11-C12 179° | 1.05
5: C1-O2-C3-O4 1°; O2-C3-O5-C6 -179°; C3-O5-C6-C7 -180°; O5-C6-C7-C8 136°; C9-C10-O11-C12 -180° | 1.26